Isomers, calculated (isolated molecules, 298.15 K):

**C12H11F3S (±0.3 kcal/mol)**

isomer                        enthalpy above the lowest of these (kcal/mol)
C=CCS/C=C/c1ccc(C(F)(F)F)cc1  0.0
C=CCS/C=C\c1ccc(C(F)(F)F)cc1  0.4

**C13H18O5S (±0.3 kcal/mol)**

isomer                                  enthalpy above the lowest of these (kcal/mol)
O=C(O)CO[C@@H]1SCC[C@H]1CCCc1ccc(O)o1   0.0
O=C(O)CO[C@@H]1SCC[C@@H]1CCCc1ccc(O)o1  1.3

**C7H14O2 (±0.19 kcal/mol)**

isomer                   enthalpy above the lowest of these (kcal/mol)
CO[C@@H]1CCC[C@@H](O)C1  0.0
CO[C@@H]1CCC[C@H](O)C1   0.2

**C6H9NO2 (±0.4 kcal/mol)**

isomer         enthalpy above the lowest of these (kcal/mol)
NCC#CCCC(=O)O  0.0
CC(=O)OCC#CCN  10.9

**C15H26FN3O3S (±0.3 kcal/mol)**

isomer                                                enthalpy above the lowest of these (kcal/mol)
CC(C)[C@@H]1CNC[C@](CCS(=O)(=O)c2nc(F)no2)(C(C)C)C1   0.0
CC(C)[C@@H]1CNC[C@@](CCS(=O)(=O)c2nc(F)no2)(C(C)C)C1  2.0

**C14H18N4OS (±0.9 kcal/mol)**

isomer                                                    enthalpy above the lowest of these (kcal/mol)
c1nc2cc(O[C@@H]3CSC[C@H]4NCNC[C@H]43)ccc2[nH]1            0.0
C=Cc1nccnc1NC(=O)[C@@H]1C[C@@H]2NCCC[C@@H]2S1             1.6
CN(C)c1cc(CCSc2ncncc2CO)ccn1                              8.7
NC(=O)[C@@H]1[C@H]2CCCS[C@H]2C[C@@H]1/N=N/c1ccncc1        9.9
CN[C@@H]1CO[C@H]([C@@H](N)c2cccc3ncncc23)SC1              9.9
O=C(c1cccnn1)[C@@H]1CSC[C@@H]2[C@@H]3NCC[C@@H]3N[C@@H]21  29.8
C=C(/C=N/[C@@]12CCCN[C@H]1OCSC2)c1cccnn1                  52.6
CN[C@@]1(CC(=O)[C@@H]2S[C@H]3CCC[C@H]32)Cc2ncnnc21        67.1

**C8H11F3O (±0.2 kcal/mol)**

isomer                             enthalpy above the lowest of these (kcal/mol)
C[C@@H]1CCC(=O)[C@H](C(F)(F)F)C1   0.0
C[C@@H]1CCC(=O)[C@@H](C(F)(F)F)C1  0.6

**C11H10N6OS (±0.3 kcal/mol)**

isomer                        enthalpy above the lowest of these (kcal/mol)
OCCn1nnnc1/C=C/c1cnc2sncc2c1  0.0
OCCn1nnnc1/C=C\c1cnc2sncc2c1  1.9